**Calculated bond dissociation enthalpies of CS(=O)(=O)CNC(=O)C(N)c1ccccc1 (isolated molecules, 298.15 K, machine-learned potential, ±0.6 kcal/mol)**

bond: radicals formed | bond dissociation enthalpy (kcal/mol)
C-S: C[S](=O)=O + [CH2]NC(=O)C(N)c1ccccc1 | 67.7
C-S: [CH3] + NC(C(=O)NC[S](=O)=O)c1ccccc1 | 73.3
C-C: CS(=O)(=O)CN[C]=O + N[CH]c1ccccc1 | 74.5
C-N: CS(=O)(=O)CNC(=O)[CH]c1ccccc1 + [NH2] | 74.5
C-H: CS(=O)(=O)CNC(=O)[C](N)c1ccccc1 + [H] | 77.3
C-C: CS(=O)(=O)CNC(=O)[CH]N + [c]1ccccc1 | 90.7
C-H: CS(=O)(=O)[CH]NC(=O)C(N)c1ccccc1 + [H] | 95.1
C-N: CS(=O)(=O)C[NH] + NC([C]=O)c1ccccc1 | 102.8
C-N: [CH2]S(C)(=O)=O + [NH]C(=O)C(N)c1ccccc1 | 103.1
N-H: CS(=O)(=O)CNC(=O)C([NH])c1ccccc1 + [H] | 103.7
C-H: [CH2]S(=O)(=O)CNC(=O)C(N)c1ccccc1 + [H] | 106.5
C-H: CS(=O)(=O)CNC(=O)C(N)c1c[c]ccc1 + [H] | 112.9
C-H: CS(=O)(=O)CNC(=O)C(N)c1[c]cccc1 + [H] | 113.4
N-H: CS(=O)(=O)C[N]C(=O)C(N)c1ccccc1 + [H] | 114.2
C-H: CS(=O)(=O)CNC(=O)C(N)c1cc[c]cc1 + [H] | 115.9